Enthalpies of isomers (calculated, gas phase, 298.15 K)

C11H19F2N3O4 (±1.3 kJ/mol)

isomer                                        ΔH relative to the lowest isomer listed (kJ/mol)
NCCO[C@@]1(C(N)=O)[C@]2(OCCO)NCC[C@@]21C(F)F  0.0
NCCO[C@@]1(C(N)=O)[C@@]2(OCCO)NCC[C@]21C(F)F  5.2

C9H17N3SSi (±3 kJ/mol)

isomer                              ΔH relative to the lowest isomer listed (kJ/mol)
C[Si](C)(C)[C@@H]1Cc2sncc2N[C@H]1N  0.0
C[Si](C)(C)n1ncc(SC2CCC2)n1         78.5